Bonds broken and formed, computed (gas phase, 298.15 K, bond dissociation enthalpies in kJ/mol, ±2 kJ/mol)

SCc1ccccc1 + F -> FCS + c1ccccc1: ΔH 60.3 kJ/mol
  broken: C-C in SCc1ccccc1 402.7, F-H in F 570.3
  formed: C-F in FCS 441.7, C-H in c1ccccc1 471.0